**Conformers (computed, gas phase, atoms numbered as in the SMILES, hydrogens last, ±0.1 kcal/mol)**

**CCO[C@]1([C@H](O)c2ccnc(O)c2)C[C@H](S)[C@H](OC)CC[C@H]1F**

conformer: shape, relative energy (kcal/mol)
1: C1-C2-O3-C4 -160°; C2-O3-C4-C5 -168°; O3-C4-C5-O6 -54°; C4-C5-O6-H30 48°; C4-C5-C7-C8 81°; hydrogen bond O6-H···O3 2.03 Å, 0.00
2: C1-C2-O3-C4 -178°; C2-O3-C4-C5 -175°; O3-C4-C5-O6 57°; C4-C5-O6-H30 -30°; C4-C5-C7-C8 -108°; hydrogen bond O6-H···O3 2.15 Å, 0.19
3: C1-C2-O3-C4 -170°; C2-O3-C4-C5 -166°; O3-C4-C5-O6 -160°; C4-C5-O6-H30 173°; C4-C5-C7-C8 -76°, 0.48
4: C1-C2-O3-C4 116°; C2-O3-C4-C5 -178°; O3-C4-C5-O6 -162°; C4-C5-O6-H30 174°; C4-C5-C7-C8 -77°, 2.12
5: C1-C2-O3-C4 168°; C2-O3-C4-C5 -73°; O3-C4-C5-O6 -51°; C4-C5-O6-H30 35°; C4-C5-C7-C8 91°; hydrogen bond O6-H···O3 2.06 Å, 4.42

**CCO[C@]1([C@@H](O)c2ccnc(O)c2)C[C@H](S)[C@H](OC)CC[C@H]1F**

1: C1-C2-O3-C4 178°; C2-O3-C4-C5 -75°; O3-C4-C5-O6 171°; C4-C5-O6-H30 -77°; C4-C5-C7-C8 72°, 0.00
2: C1-C2-O3-C4 -166°; C2-O3-C4-C5 99°; O3-C4-C5-O6 -173°; C4-C5-O6-H30 -66°; C4-C5-C7-C8 -93°, 2.64
3: C1-C2-O3-C4 -168°; C2-O3-C4-C5 93°; O3-C4-C5-O6 -180°; C4-C5-O6-H30 -169°; C4-C5-C7-C8 -86°, 3.81
4: C1-C2-O3-C4 -167°; C2-O3-C4-C5 90°; O3-C4-C5-O6 166°; C4-C5-O6-H30 -80°; C4-C5-C7-C8 94°, 3.99
5: C1-C2-O3-C4 179°; C2-O3-C4-C5 53°; O3-C4-C5-O6 41°; C4-C5-O6-H30 177°; C4-C5-C7-C8 -91°, 6.78

**CCO[C@]1([C@@H](O)c2ccnc(O)c2)C[C@H](S)[C@@H](OC)CC[C@@H]1F**

1: C1-C2-O3-C4 172°; C2-O3-C4-C5 56°; O3-C4-C5-O6 47°; C4-C5-O6-H30 8°; C4-C5-C7-C8 -88°, 0.00
2: C1-C2-O3-C4 179°; C2-O3-C4-C5 -71°; O3-C4-C5-O6 170°; C4-C5-O6-H30 -178°; C4-C5-C7-C8 -99°, 0.52
3: C1-C2-O3-C4 -168°; C2-O3-C4-C5 100°; O3-C4-C5-O6 -177°; C4-C5-O6-H30 -168°; C4-C5-C7-C8 86°, 1.50
4: C1-C2-O3-C4 -131°; C2-O3-C4-C5 -86°; O3-C4-C5-O6 -54°; C4-C5-O6-H30 37°; C4-C5-C7-C8 82°; hydrogen bond O6-H···O3 2.14 Å, 1.95
5: C1-C2-O3-C4 -170°; C2-O3-C4-C5 81°; O3-C4-C5-O6 55°; C4-C5-O6-H30 -42°; C4-C5-C7-C8 79°; hydrogen bond O6-H···O3 2.11 Å, 3.03

**CCO[C@]1([C@H](O)c2ccon2)CC[C@@H]2CN[C@@H](CO)C[C@]2(NN)N1**

1: C1-C2-O3-C4 157°; C2-O3-C4-C5 180°; O3-C4-C5-O6 -168°; C4-C5-O6-H31 -50°; C4-C5-C7-C8 -94°; O3 on C4 equatorial; C5 on C4 axial; C15 on C14 axial; C20 on C21 equatorial; N22 on C21 axial; C13 on C14 equatorial; C18 on C17 equatorial; N22 on C21 equatorial; N24 on C21 axial, 0.00
2: C1-C2-O3-C4 177°; C2-O3-C4-C5 61°; O3-C4-C5-O6 -179°; C4-C5-O6-H31 -46°; C4-C5-C7-C8 99°, 4.29
3: C1-C2-O3-C4 175°; C2-O3-C4-C5 62°; O3-C4-C5-O6 171°; C4-C5-O6-H31 -80°; C4-C5-C7-C8 53°; hydrogen bond N22-H···O6 2.28 Å; hydrogen bond N23-H···N24 2.20 Å, 5.62
4: C1-C2-O3-C4 -172°; C2-O3-C4-C5 72°; O3-C4-C5-O6 172°; C4-C5-O6-H31 -51°; C4-C5-C7-C8 -109°; hydrogen bond N23-H···N24 2.25 Å; hydrogen bond N24-H···N11 2.22 Å, 7.34
5: C1-C2-O3-C4 -169°; C2-O3-C4-C5 86°; O3-C4-C5-O6 51°; C4-C5-O6-H31 -43°; C4-C5-C7-C8 117°; hydrogen bond O6-H···O3 2.11 Å; hydrogen bond N23-H···O19 2.28 Å, 8.19

**CCO[C@]1([C@H](O)c2cnno2)C[C@H](C(=O)O)CC[C@@H]1CO**

1: C1-C2-O3-C4 -169°; C2-O3-C4-C5 100°; O3-C4-C5-O6 55°; C4-C5-O6-H28 -51°; C4-C5-C7-C8 -87°; O3 on C4 equatorial; C5 on C4 axial; C14 on C13 equatorial; C20 on C19 axial; hydrogen bond O6-H···O3 2.23 Å, 0.00
2: C1-C2-O3-C4 179°; C2-O3-C4-C5 137°; O3-C4-C5-O6 47°; C4-C5-O6-H28 -46°; C4-C5-C7-C8 -117°; O3 on C4 equatorial; C5 on C4 axial; C14 on C13 equatorial; C20 on C19 axial; hydrogen bond O6-H···O3 2.05 Å, 0.01
3: C1-C2-O3-C4 -104°; C2-O3-C4-C5 157°; O3-C4-C5-O6 52°; C4-C5-O6-H28 -38°; C4-C5-C7-C8 88°; O3 on C4 equatorial; C5 on C4 axial; C14 on C13 equatorial; C20 on C19 axial; hydrogen bond O6-H···O3 2.01 Å, 3.01
4: C1-C2-O3-C4 168°; C2-O3-C4-C5 56°; O3-C4-C5-O6 -75°; C4-C5-O6-H28 -69°; C4-C5-C7-C8 -121°; hydrogen bond O21-H···O3 1.90 Å, 3.10
5: C1-C2-O3-C4 118°; C2-O3-C4-C5 -68°; O3-C4-C5-O6 -57°; C4-C5-O6-H28 37°; C4-C5-C7-C8 99°; O3 on C4 equatorial; C5 on C4 axial; C14 on C13 equatorial; C20 on C19 axial; hydrogen bond O6-H···O3 2.13 Å, 3.84

**CCO[C@]1([C@H](O)c2cnno2)C[C@@H](C(=O)O)CC[C@H]1CO**

1: C1-C2-O3-C4 -173°; C2-O3-C4-C5 68°; O3-C4-C5-O6 177°; C4-C5-O6-H28 -70°; C4-C5-C7-C8 86°; O3 on C4 axial; C5 on C4 equatorial; C14 on C13 equatorial; C20 on C19 axial; hydrogen bond O6-H···O21 1.79 Å, 0.00
2: C1-C2-O3-C4 -179°; C2-O3-C4-C5 72°; O3-C4-C5-O6 -171°; C4-C5-O6-H28 -28°; C4-C5-C7-C8 -69°; O3 on C4 axial; C5 on C4 equatorial; C14 on C13 equatorial; C20 on C19 axial; hydrogen bond O6-H···O21 1.88 Å, 2.94
3: C1-C2-O3-C4 176°; C2-O3-C4-C5 -70°; O3-C4-C5-O6 81°; C4-C5-O6-H28 -178°; C4-C5-C7-C8 9°; O3 on C4 axial; C5 on C4 equatorial; C14 on C13 equatorial; C20 on C19 axial, 3.22
4: C1-C2-O3-C4 177°; C2-O3-C4-C5 67°; O3-C4-C5-O6 -176°; C4-C5-O6-H28 164°; C4-C5-C7-C8 104°; O3 on C4 axial; C5 on C4 equatorial; C14 on C13 equatorial; C20 on C19 axial, 3.99